**Calculated conformers (isolated molecules, atoms numbered as in the SMILES, hydrogens last, machine-learned potential, ±0.1 kcal/mol)**

N#Cc1ccc(CC#C[SiH3])cc1

conformer	shape	relative energy (kcal/mol)
1	C5-C6-C7-C8 90°	0.00
2	C5-C6-C7-C8 89°	0.00

N#Cc1ccc(CC#Cc2cccs2)cc1

conformer	shape	relative energy (kcal/mol)
1	C5-C6-C7-C8 89°	0.00
2	C5-C6-C7-C8 90°	0.03
3	C5-C6-C7-C8 -91°	0.03

NC#CCc1ccncc1

conformer	shape	relative energy (kcal/mol)
1	C3-C4-C5-C6 -90°	0.00
2	C3-C4-C5-C6 -93°	0.16

NC(=O)C#CC[C@@H]1CO1

conformer	shape	relative energy (kcal/mol)
1	H10-N1-C2-O3 -173°; C5-C6-C7-C8 24°	0.00
2	H10-N1-C2-O3 -1°; C5-C6-C7-C8 -95°	0.11
3	H10-N1-C2-O3 -179°; C5-C6-C7-C8 147°	0.36
4	H10-N1-C2-O3 -3°; C5-C6-C7-C8 -94°	0.40
5	H10-N1-C2-O3 -172°; C5-C6-C7-C8 150°	0.65